Bond dissociation enthalpies, computed (isolated molecules, 298.15 K, some bonds left out, machine-learned potential, ±0.5 kcal/mol)

COCC(C)(C)C(=O)O

bond,radicals formed,bond dissociation enthalpy (kcal/mol)
C-C,[CH2]OC + C[C](C)C(=O)O,76.7
C-C,COC[C](C)C(=O)O + [CH3],81.5
C-O,[CH3] + CC(C)(C[O])C(=O)O,83.6
C-O,C[O] + [CH2]C(C)(C)C(=O)O,86.7
C-C,COC[C](C)C + O=[C]O,90.4
C-H,CO[CH]C(C)(C)C(=O)O + [H],96.6
C-H,[CH2]OCC(C)(C)C(=O)O + [H],96.6
C-H,[CH2]C(C)(COC)C(=O)O + [H],102.3
C-O,COCC(C)(C)[C]=O + [OH],108.5
O-H,COCC(C)(C)C([O])=O + [H],108.8

COC(NC(C)=O)NC(=O)c1ccccc1

bond,radicals formed,bond dissociation enthalpy (kcal/mol)
C-O,C[O] + CC(=O)N[CH]NC(=O)c1ccccc1,80.9
C-O,[CH3] + CC(=O)NC([O])NC(=O)c1ccccc1,87.4
C-C,COC(N[C]=O)NC(=O)c1ccccc1 + [CH3],89.6
C-N,CO[CH]NC(C)=O + [NH]C(=O)c1ccccc1,94.6
C-N,CO[CH]NC(=O)c1ccccc1 + CC([NH])=O,95.3
C-H,CO[C](NC(C)=O)NC(=O)c1ccccc1 + [H],95.8
C-H,[CH2]OC(NC(C)=O)NC(=O)c1ccccc1 + [H],97.5
C-N,COC([NH])NC(C)=O + O=[C]c1ccccc1,97.5
C-N,COC([NH])NC(=O)c1ccccc1 + C[C]=O,97.6
C-H,[CH2]C(=O)NC(NC(=O)c1ccccc1)OC + [H],98.5
C-C,COC(N[C]=O)NC(C)=O + [c]1ccccc1,102.4
N-H,COC([N]C(C)=O)NC(=O)c1ccccc1 + [H],109.0
N-H,COC([N]C(=O)c1ccccc1)NC(C)=O + [H],110.8
C-H,COC(NC(C)=O)NC(=O)c1[c]cccc1 + [H],111.8
C-H,COC(NC(C)=O)NC(=O)c1cc[c]cc1 + [H],112.8
C-H,COC(NC(C)=O)NC(=O)c1c[c]ccc1 + [H],112.9

CP(C)C(N)C1(S(N)(=O)=O)CO1

bond,radicals formed,bond dissociation enthalpy (kcal/mol)
C-P,C[P]C + N[CH]C1(S(N)(=O)=O)CO1,62.8
C-S,CP(C)C(N)[C]1CO1 + N[S](=O)=O,77.2
C-P,[CH3] + C[P]C(N)C1(S(N)(=O)=O)CO1,77.2
N-S,CP(C)C(N)C1([S](=O)=O)CO1 + [NH2],78.6
C-N,CP(C)[CH]C1(S(N)(=O)=O)CO1 + [NH2],79.1
C-H,CP(C)[C](N)C1(S(N)(=O)=O)CO1 + [H],87.7
C-C,CP(C)[CH]N + NS(=O)(=O)[C]1CO1,87.7
N-H,CP(C)C([NH])C1(S(N)(=O)=O)CO1 + [H],98.7
C-H,[CH2]P(C)C(N)C1(S(N)(=O)=O)CO1 + [H],98.8
C-H,CP(C)C(N)C1(S(N)(=O)=O)[CH]O1 + [H],104.0

O=C(O)c1ncccc1[N+](=O)[O-]

bond,radicals formed,bond dissociation enthalpy (kcal/mol)
C-N,O=C(O)c1[c]cccn1 + O=[N+][O-],64.9
C-C,O=[C]O + O=[N+]([O-])c1[c]nccc1,95.2
C-H,O=C(O)c1n[c]ccc1[N+](=O)[O-] + [H],109.8
O-H,[O]C(=O)c1ncccc1[N+](=O)[O-] + [H],112.2
C-H,O=C(O)c1nc[c]cc1[N+](=O)[O-] + [H],114.9
C-H,O=C(O)c1ncc[c]c1[N+](=O)[O-] + [H],115.2

CC(CN)C(F)F

bond,radicals formed,bond dissociation enthalpy (kcal/mol)
C-C,C[CH]C(F)F + [CH2]N,83.1
C-N,[CH2]C(C)C(F)F + [NH2],86.2
C-H,CC([CH]N)C(F)F + [H],91.5
C-C,[CH3] + NC[CH]C(F)F,91.5
C-C,C[CH]CN + F[CH]F,95.6
C-H,C[C](CN)C(F)F + [H],99.0
N-H,CC(C[NH])C(F)F + [H],99.6
C-H,CC(CN)[C](F)F + [H],101.8
C-H,[CH2]C(CN)C(F)F + [H],102.0
C-F,CC([CH]F)CN + [F],122.0

COC1CCC(C(N)=O)C1

bond,radicals formed,bond dissociation enthalpy (kcal/mol)
C-O,[CH3] + NC(=O)C1CCC([O])C1,84.0
C-C,COC1C[CH]CC1 + N[C]=O,86.6
C-O,C[O] + NC(=O)C1C[CH]CC1,86.9
C-H,COC1CC[C](C(N)=O)C1 + [H],91.3
C-H,CO[C]1CCC(C(N)=O)C1 + [H],96.4
C-H,[CH2]OC1CCC(C(N)=O)C1 + [H],96.8
C-H,COC1C[CH]C(C(N)=O)C1 + [H],97.3
C-H,COC1[CH]CC(C(N)=O)C1 + [H],98.3
C-H,COC1[CH]C(C(N)=O)CC1 + [H],98.7
C-N,COC1CCC([C]=O)C1 + [NH2],99.7
N-H,COC1CCC(C([NH])=O)C1 + [H],112.3

C#CN1CC(C=O)CC1=O

bond,radicals formed,bond dissociation enthalpy (kcal/mol)
C-C,C#CN1C[CH]CC1=O + [CH]=O,80.0
C-H,C#CN1C[C](C=O)CC1=O + [H],87.7
C-H,C#CN1CC([C]=O)CC1=O + [H],90.3
C-H,C#CN1[CH]C(C=O)CC1=O + [H],94.5
C-H,C#CN1CC(C=O)[CH]C1=O + [H],94.9
C-N,[C]#C + O=CC1C[N]C(=O)C1,123.4
C-H,[C]#CN1CC(C=O)CC1=O + [H],124.1

O=Cc1ccc2ccc(Br)nc2c1

bond,radicals formed,bond dissociation enthalpy (kcal/mol)
C-Br,O=Cc1ccc2cc[c]nc2c1 + [Br],77.1
C-H,O=[C]c1ccc2ccc(Br)nc2c1 + [H],91.5
C-C,[CH]=O + Brc1ccc2cc[c]cc2n1,99.0
C-H,O=Cc1ccc2[c]cc(Br)nc2c1 + [H],113.1
C-H,O=Cc1c[c]c2ccc(Br)nc2c1 + [H],113.2
C-H,O=Cc1ccc2c[c]c(Br)nc2c1 + [H],114.6
C-H,O=Cc1[c]cc2ccc(Br)nc2c1 + [H],115.2
C-H,O=Cc1[c]c2nc(Br)ccc2cc1 + [H],116.0